Reaction thermochemistry (computed, gas phase, 298.15 K, from a machine-learned potential, ±0.6 kcal/mol)

reaction: type | reaction enthalpy (kcal/mol) | ΔG (kcal/mol)
CC(=O)C(C)CN + CN = CN=C(C)C(C)CN + O: imine formation with methylamine | 0.3 | 1.6
CC(=O)C(C)CN + NO = CC(=NO)C(C)CN + O: oxime formation | -10.0 | -8.2
CC(=O)C(C)CN + ClCl = CC(=O)C(C)(Cl)CN + Cl: chlorination of a saturated carbon | -31.0 | -29.7
CC(=O)C(C)CN + ClCl = CC(=O)C(CN)CCl + Cl: chlorination of a saturated carbon | -27.6 | -26.8
CC(=O)C(C)CN + C = CC(=O)C(C)C + CN: exchange of groups with methane | 5.9 | 3.7
CC(=O)C(C)CN + [H][H] = CC(O)C(C)CN: hydrogenation of the C=O bond | -14.9 | -4.9
CC(=O)C(C)CN + C#N = CC(CN)C(C)(O)C#N: addition of hydrogen cyanide to the carbonyl group | -13.7 | -1.1
CC(=O)C(C)CN + CO = COC(C)(O)C(C)CN: addition of methanol to the carbonyl group | -11.0 | 3.4
CC(=O)C(CN)Cc1ccccc1 + O[N+](=O)[O-] = CC(=O)C(CN)Cc1ccccc1[N+](=O)[O-] + O: nitration of the aromatic ring with nitric acid | -29.2 | -26.8
CC(=O)C(CN)Cc1ccccc1 + ClCl = CC(=O)C(CN)Cc1ccccc1Cl + Cl: chlorination of the aromatic ring | -30.6 | -29.4
CC(=O)C(CN)Cc1ccccc1 + CN = CN=C(C)C(CN)Cc1ccccc1 + O: imine formation with methylamine | -0.4 | 1.1
CC(=O)C(CN)Cc1ccccc1 + [H][H] = CC(O)C(CN)Cc1ccccc1: hydrogenation of the C=O bond | -14.5 | -4.8
CC(=O)C(CN)Cc1ccccc1 + ClCl = CC(=O)C(Cc1ccccc1)C(N)Cl + Cl: chlorination of a saturated carbon | -36.1 | -34.9
CC(=O)C(CN)Cc1ccccc1 + NO = CC(=NO)C(CN)Cc1ccccc1 + O: oxime formation | -9.8 | -8.0
CC(=O)C(CN)Cc1ccccc1 + C#N = CC(O)(C#N)C(CN)Cc1ccccc1: addition of hydrogen cyanide to the carbonyl group | -13.7 | -1.2
CC(=O)C(CN)Cc1ccccc1 + O[N+](=O)[O-] = CC(=O)C(CN)Cc1ccc([N+](=O)[O-])cc1 + O: nitration of the aromatic ring with nitric acid | -30.9 | -29.3
CC(=O)CCC(Br)CN + O = CC(O)(O)CCC(Br)CN: hydration of the carbonyl group | -4.0 | 7.3
CC(=O)CCC(Br)CN + C#N = CC(O)(C#N)CCC(Br)CN: addition of hydrogen cyanide to the carbonyl group | -10.7 | 1.5
CC(=O)CCC(Br)CN = CC(=O)CCC=CN + Br: loss of hydrogen bromide | 12.4 | 1.3
CC(=O)CCC(Br)CN + Cl = CC(=O)CCC(Cl)CN + Br: exchange of bromine for chlorine | 1.6 | 0.7
CC(=O)CCC(Br)CN + ClCl = CC(=O)CCC(Br)C(N)Cl + Cl: chlorination of a saturated carbon | -33.9 | -33.0
CC(=O)CCC(Br)CN + [H][H] = CC(O)CCC(Br)CN: hydrogenation of the C=O bond | -12.5 | -4.0
CC(=O)CCC(Br)CN + CO = COC(C)(O)CCC(Br)CN: addition of methanol to the carbonyl group | -8.4 | 5.5
CC(=O)CCC(Br)CN + C = CC(C)=O + CCC(Br)CN: exchange of groups with methane | 3.6 | 0.3